Enthalpies of homolysis, computed (isolated molecules, 298.15 K, ±0.02 eV)

CCC(=O)CSC:

| bond | radicals formed | enthalpy of homolysis (eV) |
| --- | --- | --- |
| C-C | methyl radical ([CH3]) + [CH2]C(=O)CSC | 3.659 |
| C-C | ethyl radical ([CH2]C) + CSC[C]=O | 3.671 |
| C-C | CC[C]=O + [CH2]SC | 3.320 |
| C-S | [CH2]C(=O)CC + C[S] | 2.943 |
| C-S | CCC(=O)C[S] + methyl radical ([CH3]) | 3.268 |
| C-H | [CH2]CC(=O)CSC + hydrogen atom ([H]) | 4.409 |
| C-H | C[CH]C(=O)CSC + hydrogen atom ([H]) | 3.947 |
| C-H | CCC(=O)[CH]SC + hydrogen atom ([H]) | 3.693 |
| C-H | [CH2]SCC(=O)CC + hydrogen atom ([H]) | 4.100 |

CN(C)C1(F)CCCC1:

| bond | radicals formed | enthalpy of homolysis (eV) |
| --- | --- | --- |
| C-N | methyl radical ([CH3]) + C[N]C1(F)CCCC1 | 3.470 |
| C-N | C[N]C + F[C]1CCCC1 | 3.713 |
| C-F | CN(C)[C]1CCCC1 + fluorine atom ([F]) | 4.920 |
| C-H | [CH2]N(C)C1(F)CCCC1 + hydrogen atom ([H]) | 4.086 |
| C-H | CN(C)C1(F)[CH]CCC1 + hydrogen atom ([H]) | 4.252 |
| C-H | CN(C)C1(F)C[CH]CC1 + hydrogen atom ([H]) | 4.177 |

CS(=O)C1CC1F:

| bond | radicals formed | enthalpy of homolysis (eV) |
| --- | --- | --- |
| C-S | methyl radical ([CH3]) + O=[S]C1CC1F | 2.355 |
| C-S | C[S]=O + FC1[CH]C1 | 2.730 |
| C-F | CS(=O)C1[CH]C1 + fluorine atom ([F]) | 5.163 |
| C-H | [CH2]S(=O)C1CC1F + hydrogen atom ([H]) | 4.443 |
| C-H | CS(=O)[C]1CC1F + hydrogen atom ([H]) | 4.654 |
| C-H | CS(=O)C1[CH]C1F + hydrogen atom ([H]) | 4.756 |
| C-H | CS(=O)C1C[C]1F + hydrogen atom ([H]) | 4.718 |

CN=C(C)Oc1ccccc1:

| bond | radicals formed | enthalpy of homolysis (eV) |
| --- | --- | --- |
| C-N | methyl radical ([CH3]) + CC(=[N])Oc1ccccc1 | 3.394 |
| C-C | CN=[C]Oc1ccccc1 + methyl radical ([CH3]) | 4.018 |
| C-O | C[C]=NC + phenoxy radical ([O]c1ccccc1) | 3.091 |
| C-O | CN=C(C)[O] + phenyl radical ([c]1ccccc1) | 3.638 |
| C-H | [CH2]N=C(C)Oc1ccccc1 + hydrogen atom ([H]) | 3.858 |
| C-H | [CH2]C(=NC)Oc1ccccc1 + hydrogen atom ([H]) | 4.050 |
| C-H | CN=C(C)Oc1[c]cccc1 + hydrogen atom ([H]) | 4.882 |
| C-H | CN=C(C)Oc1c[c]ccc1 + hydrogen atom ([H]) | 4.884 |
| C-H | CN=C(C)Oc1cc[c]cc1 + hydrogen atom ([H]) | 4.906 |

CCCC(=O)OC(C)CS(C)(=O)=O:

| bond | radicals formed | enthalpy of homolysis (eV) |
| --- | --- | --- |
| C-C | methyl radical ([CH3]) + [CH2]CC(=O)OC(C)CS(C)(=O)=O | 3.895 |
| C-C | ethyl radical ([CH2]C) + [CH2]C(=O)OC(C)CS(C)(=O)=O | 3.754 |
| C-C | [CH2]CC + CC(CS(C)(=O)=O)O[C]=O | 4.119 |
| C-O | CCC[C]=O + CC([O])CS(C)(=O)=O | 4.396 |
| C-O | CCCC([O])=O + C[CH]CS(C)(=O)=O | 3.838 |
| C-C | CCCC(=O)O[CH]CS(C)(=O)=O + methyl radical ([CH3]) | 3.885 |
| C-C | C[CH]OC(=O)CCC + [CH2]S(C)(=O)=O | 3.993 |
| C-S | [CH2]C(C)OC(=O)CCC + C[S](=O)=O | 3.171 |
| C-S | CCCC(=O)OC(C)C[S](=O)=O + methyl radical ([CH3]) | 3.158 |
| C-H | [CH2]CCC(=O)OC(C)CS(C)(=O)=O + hydrogen atom ([H]) | 4.417 |
| C-H | C[CH]CC(=O)OC(C)CS(C)(=O)=O + hydrogen atom ([H]) | 4.300 |
| C-H | CC[CH]C(=O)OC(C)CS(C)(=O)=O + hydrogen atom ([H]) | 4.078 |
| C-H | CCCC(=O)O[C](C)CS(C)(=O)=O + hydrogen atom ([H]) | 4.213 |
| C-H | [CH2]C(CS(C)(=O)=O)OC(=O)CCC + hydrogen atom ([H]) | 4.493 |
| C-H | CCCC(=O)OC(C)[CH]S(C)(=O)=O + hydrogen atom ([H]) | 4.360 |
| C-H | [CH2]S(=O)(=O)CC(C)OC(=O)CCC + hydrogen atom ([H]) | 4.508 |

N#CCc1cc[nH]n1:

| bond | radicals formed | enthalpy of homolysis (eV) |
| --- | --- | --- |
| C-C | [C]#N + [CH2]c1cc[nH]n1 | 4.770 |
| C-C | [CH2]C#N + [c]1cc[nH]n1 | 4.395 |
| C-H | N#C[CH]c1cc[nH]n1 + hydrogen atom ([H]) | 3.642 |
| C-H | N#CCc1[c]c[nH]n1 + hydrogen atom ([H]) | 5.273 |
| C-H | N#CCc1c[c][nH]n1 + hydrogen atom ([H]) | 5.200 |
| N-H | N#CCC1=N[N]C=C1 + hydrogen atom ([H]) | 4.675 |